Geometry and vibrations (computed, isolated molecules, Å, at the energy minimum)

**Cn1ncc(C(=O)O)c1N, C5H7N3O2**

17
Cn1ncc(C(=O)O)c1N
C -0.2875 0.3471 -0.0136
N 0.5287 -1.0891 1.5189
C 0.7045 -0.4087 -0.6332
C 1.1669 -1.2788 0.3816
H 2.1738 -0.9250 -3.3560
O 2.0325 -1.1113 -2.4198
C -1.2314 0.4141 2.2912
C 1.0582 -0.2689 -2.0218
N -0.3567 -0.0767 1.2569
H 1.9353 -2.0288 0.3119
O 0.5399 0.5220 -2.7887
H -2.2443 0.0307 2.1686
N -1.0295 1.3890 -0.5070
H -1.9825 1.4399 -0.1885
H -0.8331 0.0732 3.2401
H -0.9277 1.4689 -1.5099
H -1.2473 1.5023 2.2692

Vibrational wavenumbers, cm⁻¹: 80, 96, 115, 167, 223, 277, 291, 357, 362, 435, 562, 574, 639, 658, 669, 722, 756, 793, 803, 889, 979, 1041, 1132, 1156, 1212, 1239, 1269, 1317, 1357, 1442, 1458, 1496, 1504, 1516, 1594, 1603, 1666, 1758, 3044, 3116, 3175, 3264, 3525, 3652, 3781
Zero-point energy: 345.5 kJ/mol
Entropy at 298.15 K (vibrations below 60 cm^-1 counted as 60): 397.5 J/(mol K)
Rotational constants (GHz): 2.758, 1.037, 0.758

**CS[C@H]1C=C[C@@H](C2CC2)C=C1, C10H14S**

25
CS[C@H]1C=C[C@@H](C2CC2)C=C1
H -1.7251 -2.4009 -1.0338
C 0.0995 2.4061 1.7883
C -0.0922 1.0065 1.2818
H 2.5472 -2.9602 0.0165
C 1.7823 -2.2253 -0.2230
C -0.7290 0.7972 -0.0782
H 0.8041 1.8974 -1.2235
H -1.4767 1.5949 -0.1877
C -1.1772 -1.4673 -1.0451
H -0.4966 -1.5751 -3.0645
H 0.6767 0.2879 1.5357
H -1.9777 1.7260 2.1926
C 0.5452 0.0061 -2.0815
H 0.9850 2.6278 2.3633
H 0.9901 -2.2740 0.5213
H 2.2262 -1.2320 -0.2290
S 1.1570 -2.6574 -1.8534
H -0.2472 3.2119 1.1571
H -2.2183 -0.6865 0.5940
C -0.1014 -1.3400 -2.0730
C -0.9410 1.5127 2.4110
C 0.2770 0.9513 -1.1793
H -0.7543 1.1344 3.4041
H 1.2897 0.1779 -2.8486
C -1.4433 -0.5193 -0.1451

Vibrational wavenumbers, cm⁻¹: 41, 79, 87, 136, 143, 177, 245, 252, 288, 344, 388, 500, 509, 568, 579, 673, 737, 750, 779, 815, 832, 880, 892, 919, 940, 960, 984, 991, 996, 999, 1027, 1032, 1049, 1076, 1118, 1138, 1166, 1181, 1202, 1211, 1222, 1226, 1287, 1342, 1351, 1362, 1406, 1408, 1441, 1468, 1474, 1493, 1516, 1678, 1723, 2972, 3040, 3042, 3131, 3140, 3144, 3145, 3154, 3155, 3157, 3178, 3180, 3227, 3240
Zero-point energy: 562.2 kJ/mol
Entropy at 298.15 K (vibrations below 60 cm^-1 counted as 60): 438.6 J/(mol K)
Rotational constants (GHz): 1.951, 0.559, 0.542

**CS[C@H]1C=C[C@H](C2CC2)C=C1, C10H14S**

25
CS[C@H]1C=C[C@H](C2CC2)C=C1
C -0.8859 0.9247 0.1469
H 1.2844 -1.7685 0.4297
C -0.1925 1.8238 0.8477
C -1.4349 -1.4951 0.2381
H 2.8872 2.7096 -1.7710
C -1.4733 -2.8028 -0.4962
H -2.5832 -1.2536 -1.6414
C 1.6081 0.1441 1.2187
C -0.3971 -0.4618 -0.1505
H -0.6028 2.8085 1.0320
C -2.5670 -1.7874 -0.7018
H -1.8734 1.1778 -0.2216
C 2.2038 2.1135 -1.1711
H 2.4686 1.0621 -1.2608
H -0.2626 -0.5557 -1.2379
H 2.5466 -0.1309 1.6829
H -0.7627 -2.9400 -1.2988
H -1.7111 -3.6974 0.0580
H -1.6621 -1.5241 1.2960
S 2.3917 2.6765 0.5270
H -3.5382 -1.9996 -0.2826
H 1.1855 2.2721 -1.5199
C 0.9144 -0.7535 0.5166
C 1.1865 1.5690 1.3593
H 1.2698 1.8885 2.4006

Vibrational wavenumbers, cm⁻¹: 34, 78, 91, 127, 130, 167, 253, 257, 274, 395, 413, 446, 479, 579, 613, 662, 737, 753, 779, 814, 834, 878, 892, 920, 940, 958, 983, 986, 993, 1001, 1027, 1030, 1049, 1076, 1121, 1140, 1166, 1179, 1202, 1211, 1222, 1225, 1282, 1336, 1351, 1358, 1406, 1408, 1440, 1469, 1474, 1494, 1516, 1676, 1721, 2964, 3043, 3048, 3132, 3139, 3144, 3146, 3154, 3155, 3159, 3179, 3181, 3227, 3240
Zero-point energy: 562.0 kJ/mol
Entropy at 298.15 K (vibrations below 60 cm^-1 counted as 60): 439.6 J/(mol K)
Rotational constants (GHz): 2.447, 0.496, 0.484

**O=CONc1ccc(C=O)c2ncncc12, C10H7N3O3**

23
O=CONc1ccc(C=O)c2ncncc12
H 4.0034 0.1337 1.8011
H -4.0742 2.5595 -1.2832
C 0.4419 0.2671 0.6243
C -3.1088 2.5777 -0.7754
N 2.2358 1.2014 1.9075
C 1.6800 -2.9570 -1.0060
H -2.3761 -0.7227 -1.0092
O -2.3344 3.4910 -0.7510
H 2.7155 -2.9229 -0.6473
H -1.2752 2.2655 0.4301
C 0.9915 1.2397 1.4894
C 2.9770 0.1563 1.4609
O 1.2792 -3.8651 -1.7030
O -2.9285 1.3973 -0.1524
C 1.3003 -0.7898 0.2469
C -0.8982 0.2942 0.1410
C -1.3580 -0.7283 -0.6556
N -1.7098 1.3561 0.5830
H 0.3855 2.0586 1.8599
N 2.5897 -0.8223 0.6809
C 0.8129 -1.8304 -0.5885
C -0.4953 -1.7792 -1.0105
H -0.8540 -2.5803 -1.6427

Vibrational wavenumbers, cm⁻¹: 24, 47, 81, 108, 143, 150, 190, 200, 292, 296, 322, 379, 396, 427, 469, 482, 500, 587, 633, 652, 669, 726, 790, 812, 826, 838, 866, 878, 942, 985, 1009, 1019, 1028, 1034, 1046, 1065, 1143, 1169, 1184, 1230, 1272, 1306, 1344, 1382, 1396, 1402, 1426, 1447, 1472, 1511, 1524, 1618, 1630, 1658, 1740, 1790, 3030, 3113, 3161, 3194, 3197, 3234, 3436
Zero-point energy: 430.2 kJ/mol
Entropy at 298.15 K (vibrations below 60 cm^-1 counted as 60): 476.2 J/(mol K)
Rotational constants (GHz): 0.825, 0.376, 0.269

**CSc1ccnc(/N=C/N2[C@@H](N)C[C@@H]3CCC[C@@H]32)n1, C13H19N5S**

38
CSc1ccnc(/N=C/N2[C@@H](N)C[C@@H]3CCC[C@@H]32)n1
H 2.8030 -1.5687 4.2501
C -2.3922 1.2153 -2.1914
H 1.3219 -1.0294 5.0607
H -1.1756 -4.6434 0.7299
N 0.3765 -0.5119 0.7910
N -0.4868 -2.7052 0.6687
C -1.8208 2.6108 -2.4811
H -0.3861 2.1743 0.2185
H -2.3958 1.0183 -1.1180
C -0.0528 0.9077 -2.5483
H 1.5953 3.1221 -1.8722
H 0.2171 4.0174 -1.2370
C -0.6125 -3.8927 1.2704
C 2.0784 -1.8061 5.0222
N 0.3166 0.7483 -1.1360
C -1.4028 0.2769 -2.8771
H 1.5879 1.3750 1.1403
N 0.7666 -1.9380 2.5499
C 0.2333 -0.4211 -0.4931
H 2.4909 1.9526 -0.0960
H 0.0506 -1.2957 -1.1148
C -0.0783 -4.1723 2.5093
H 2.5708 -1.9036 5.9868
C 0.6203 -3.1246 3.1210
H -0.1967 -5.1344 2.9836
H 0.7520 0.5530 -3.1948
H -2.0469 3.3224 -1.6872
C 0.2095 -1.7770 1.3356
H -2.2546 3.0064 -3.3994
C 0.4964 2.0266 -0.4100
H -3.4121 1.0935 -2.5505
N 1.6473 2.1069 0.4420
C -0.2924 2.4286 -2.6628
C 0.5549 3.0326 -1.5507
S 1.3233 -3.4047 4.6994
H -1.4881 -0.7609 -2.5591
H 0.0206 2.7948 -3.6387
H -1.5389 0.3063 -3.9610

Vibrational wavenumbers, cm⁻¹: 17, 31, 53, 65, 83, 92, 119, 143, 156, 176, 204, 221, 250, 293, 316, 332, 357, 375, 394, 426, 447, 453, 525, 564, 570, 612, 641, 672, 681, 721, 749, 771, 804, 814, 832, 838, 866, 888, 905, 921, 926, 952, 978, 983, 988, 992, 997, 1009, 1018, 1028, 1036, 1074, 1102, 1117, 1132, 1165, 1188, 1192, 1196, 1215, 1235, 1249, 1273, 1281, 1315, 1321, 1327, 1332, 1340, 1347, 1355, 1358, 1360, 1367, 1372, 1396, 1437, 1451, 1463, 1479, 1491, 1493, 1495, 1499, 1516, 1572, 1602, 1663, 1675, 3034, 3039, 3046, 3051, 3053, 3054, 3063, 3088, 3099, 3105, 3115, 3117, 3122, 3161, 3168, 3170, 3217, 3489, 3574
Zero-point energy: 840.3 kJ/mol
Entropy at 298.15 K (vibrations below 60 cm^-1 counted as 60): 567.7 J/(mol K)
Rotational constants (GHz): 0.799, 0.157, 0.137